Deprotonation enthalpies, calculated (gas phase, 298.15 K, ±0.5 kcal/mol)

CS(=O)(=O)CC1CN(CCO)C1:

| ion formed | atom | deprotonation enthalpy (kcal/mol) |
| --- | --- | --- |
| [CH2-]S(=O)(=O)CC1CN(CCO)C1 | C | 361.0 |
| CS(=O)(=O)[CH-]C1CN(CCO)C1 | C | 361.6 |
| CS(=O)(=O)CC1CN(CC[O-])C1 | O | 367.8 |

C#CCC=CC(=O)CC#C:

| ion formed | atom | deprotonation enthalpy (kcal/mol) |
| --- | --- | --- |
| C#C[CH-]C(=O)C=CCC#C | C | 344.1 |
| [C-]#CCC(=O)C=CCC#C | C | 370.8 |
| [C-]#CCC=CC(=O)CC#C | C | 371.0 |

CS(=O)(=O)OC1CCCC1S:

| ion formed | atom | deprotonation enthalpy (kcal/mol) |
| --- | --- | --- |
| CS(=O)(=O)OC1CCCC1[S-] | S | 338.3 |
| [CH2-]S(=O)(=O)OC1CCCC1S | C | 359.4 |

O=C(CCO)C(=O)c1ccc(C(F)(F)F)cc1:

| ion formed | atom | deprotonation enthalpy (kcal/mol) |
| --- | --- | --- |
| O=C([CH-]CO)C(=O)c1ccc(C(F)(F)F)cc1 | C | 337.3 |

NC(C[N+](=O)[O-])C(F)F:

| ion formed | atom | deprotonation enthalpy (kcal/mol) |
| --- | --- | --- |
| NC([CH-][N+](=O)[O-])C(F)F | C | 343.9 |
| [NH-]C(C[N+](=O)[O-])C(F)F | N | 371.4 |

O=S(=O)(NCC1CCON1)c1c[nH]c2c1CCN2:

| ion formed | atom | deprotonation enthalpy (kcal/mol) |
| --- | --- | --- |
| O=S(=O)(NCC1CCON1)c1c[n-]c2c1CCN2 | N | 331.3 |
| O=S(=O)([N-]CC1CCON1)c1c[nH]c2c1CCN2 | N | 341.9 |
| O=S(=O)(NCC1CCON1)c1c[nH]c2c1CC[N-]2 | N | 351.0 |
| O=S(=O)(NCC1CCO[N-]1)c1c[nH]c2c1CCN2 | N | 362.0 |

COC(=O)C(Br)CO:

| ion formed | atom | deprotonation enthalpy (kcal/mol) |
| --- | --- | --- |
| COC(=O)[C-](Br)CO | C | 356.4 |
| COC(=O)C(Br)C[O-] | O | 360.6 |